# Computed isomers (gas phase, 298.15 K, ±0.2 kcal/mol)

## C10H18O4S

{"isomer": "O=S(=O)([C@@H]1CCCCO1)[C@@H]1CCCCO1", "delta_h_relative_to_the_lowest_isomer_listed_kcal_per_mol": 0.0}
{"isomer": "O=S(=O)([C@@H]1CCCCO1)[C@H]1CCCCO1", "delta_h_relative_to_the_lowest_isomer_listed_kcal_per_mol": 1.0}

## C10H8N2O

{"isomer": "N#C/C=C/C(=O)Cc1ccncc1", "delta_h_relative_to_the_lowest_isomer_listed_kcal_per_mol": 0.0}
{"isomer": "N#C/C=C\\C(=O)Cc1ccncc1", "delta_h_relative_to_the_lowest_isomer_listed_kcal_per_mol": 1.3}

## C9H17NO2

{"isomer": "C[C@@H](O)[C@@]1(O)C[C@@H]2CCN[C@@H]2C1", "delta_h_relative_to_the_lowest_isomer_listed_kcal_per_mol": 0.0}
{"isomer": "C[C@@H](O)[C@@]1(O)C[C@H]2CCN[C@H]2C1", "delta_h_relative_to_the_lowest_isomer_listed_kcal_per_mol": 3.8}
{"isomer": "C[C@@H](O)[C@]1(O)C[C@@H]2CCN[C@@H]2C1", "delta_h_relative_to_the_lowest_isomer_listed_kcal_per_mol": 3.9}
{"isomer": "C[C@@H](O)[C@@]1(O)C[C@H]2CCN[C@@H]2C1", "delta_h_relative_to_the_lowest_isomer_listed_kcal_per_mol": 14.9}

## C13H16BrClO2

{"isomer": "OCc1cc(Br)cc(CO[C@@H]2CCC[C@@H]2Cl)c1", "delta_h_relative_to_the_lowest_isomer_listed_kcal_per_mol": 0.0}
{"isomer": "OCc1cc(Br)cc(CO[C@@H]2CCC[C@H]2Cl)c1", "delta_h_relative_to_the_lowest_isomer_listed_kcal_per_mol": 0.8}